**Calculated geometry (gas phase, Å, at the energy minimum)**

34
C13H16FN3O
H -1.5237 1.3151 -0.1340
H 0.9765 -1.0095 -2.4394
C 0.2753 -0.3334 3.6244
H 2.7950 0.3431 0.5680
C -1.7369 0.5506 -0.8809
H -0.8296 0.3065 1.3845
H -0.7206 -0.9219 -4.4309
C 2.8483 0.4322 3.7610
H -1.8804 -2.0112 -1.8306
O 1.5805 -0.9770 -0.1422
H -2.8200 -0.4471 -3.1773
H 3.8849 0.7435 3.8380
C -0.8498 -1.8080 -1.5751
F -3.2770 1.9152 -2.0156
H -2.4543 0.9070 -4.2375
C -2.0501 1.2763 -2.1771
C 0.4907 -0.4566 0.0502
C -2.1025 0.3537 -3.3681
N 0.1403 0.0779 1.2554
H -0.7569 -0.6580 3.6044
C -0.7017 -0.1939 -3.6192
C 0.9080 0.0354 2.4410
C -0.0874 -0.8265 -2.3928
H -1.3106 2.0605 -2.3574
H 3.8978 1.0969 1.5711
C 2.2453 0.4413 2.4953
C 0.9701 -0.2832 4.8204
N 2.2489 0.0970 4.8971
H 0.4903 -0.5641 5.7477
H -0.0596 0.6270 -3.9464
H -0.3001 -2.6276 -1.1377
H -2.6444 0.0288 -0.5693
C -0.5681 -0.4194 -1.0114
N 2.9218 0.9296 1.3844
SMILES: Nc1cnccc1NC(=O)[C@@]12C[C@H](F)CC[C@@H]1C2

30
C13H15NO
H -3.7690 -1.3256 3.5936
H -1.7287 -0.0634 3.2110
H 1.3326 -0.7447 -3.2257
H -0.6308 3.6759 -1.4855
C 0.7526 0.1854 0.6061
H 0.3812 2.8879 -0.1513
C -1.5128 2.0434 -0.5012
C -0.5352 2.9173 -0.7231
H -4.6502 -0.3159 2.3221
H -1.7225 0.0063 0.1137
C -2.5144 1.2791 1.6514
C 2.0430 -1.2049 -2.5521
C -1.4908 0.9806 0.5580
C -3.7386 -0.5277 2.8662
C 3.1265 -1.9070 -3.0623
C 2.8433 -1.7224 -0.3770
H -3.4827 1.4576 1.1812
N 4.0550 -2.4989 -2.3078
H -2.4252 2.0845 -1.0860
H 2.7691 -1.7191 0.7013
H -0.0723 -0.1457 -1.3034
C 3.8925 -2.3951 -0.9845
C 1.8829 -1.0875 -1.1702
H 4.6402 -2.8888 -0.3767
O -0.2283 0.8870 1.2134
H -2.2054 2.2079 2.1363
C 0.7529 -0.3311 -0.6303
C -2.6258 0.1717 2.6510
H 3.2560 -1.9977 -4.1333
H 1.6050 0.0909 1.2650
SMILES: C=CC[C@@H](C=C)O/C=C/c1ccncc1

30
C13H15NO
H 0.0836 2.3394 1.5743
O 0.4604 -0.0319 0.5696
C 2.0950 -0.3176 3.6455
H 0.1820 -3.1764 -0.4070
C -1.4719 -0.3789 -1.5901
C -2.8840 -2.3191 -2.8569
H -3.4605 -3.0762 -3.3734
H 3.1009 -0.4592 3.2706
H 2.3303 2.3875 -0.5439
C 1.3419 2.5706 -0.1345
H -2.7812 0.9102 -2.6899
H -1.6463 -3.7384 -1.8375
C -1.1269 -1.7089 -1.3235
C -0.0608 -2.1225 -0.4163
H 2.3940 0.3932 1.1586
H -0.5753 3.3526 -0.5178
H 1.7753 2.6546 1.9569
H -0.9404 0.4355 -1.1254
H 0.1328 0.3296 3.2489
H 1.4111 -1.8034 1.0631
N -3.2213 -1.0512 -3.1097
H 1.9025 -0.6007 4.6699
C 1.1408 0.1955 2.8721
C -2.5079 -0.1157 -2.4762
H 0.6405 3.4691 -1.9053
C 0.6496 -1.3633 0.4302
C 1.3682 0.6326 1.4598
C 1.1102 2.1213 1.2741
C -1.8648 -2.6903 -1.9933
C 0.4220 3.1619 -0.8931
SMILES: C=CC[C@@H](C=C)O/C=C\c1ccncc1

17
C6H7FO3
H 1.0174 -2.4346 -3.4439
H 0.8600 1.0056 -1.2247
H 1.7075 -1.4482 -1.3286
H -0.3523 -1.2032 -3.5861
C -1.2769 1.0458 1.9297
C 0.8675 -1.0407 -1.8762
F 1.0980 1.2612 2.1179
O -2.3729 1.2373 2.3500
H -0.6760 0.4575 -1.8579
H 0.0161 0.0107 3.2684
H -0.1807 1.7567 3.5909
C 0.4915 -1.5879 -3.0288
O -0.0204 -1.0472 0.8270
O -1.0495 0.9428 0.5726
C -0.0547 0.9995 2.8213
C 0.1874 0.1443 -1.2714
C -0.2618 -0.0996 0.1397
SMILES: C=CCC(=O)OC(=O)CF

22
C11H7F3S
H 3.3501 -0.8615 -2.3314
H -1.8794 1.1227 -0.3423
F -3.4561 1.1359 1.4116
C -2.5598 0.5298 2.1920
C 0.7854 -1.0204 1.4762
H -0.5448 -0.9647 3.1424
C 1.4826 0.1943 -2.4990
H -0.2385 1.6586 -3.8447
H 1.6776 0.5007 -3.5175
F -3.1658 -0.5266 2.7513
C -1.1266 0.5250 0.1514
C -0.3636 -0.6586 2.1222
C 1.0302 -0.6213 0.1375
S -0.9120 1.5409 -2.6973
C -1.3260 0.1237 1.4448
C 2.4392 -0.5854 -1.8194
C 0.0583 0.1634 -0.5367
H 1.5308 -1.6195 1.9814
F -2.2680 1.3754 3.1917
C 2.2225 -0.9891 -0.5287
C 0.3104 0.5656 -1.8813
H 2.9535 -1.5888 -0.0042
SMILES: FC(F)(F)c1ccc2cccc(S)c2c1

32
C12H11ClN4O4
N -0.0480 2.5017 -0.8459
H -0.0017 1.5294 -1.1002
Cl -2.8868 1.2771 4.6692
H 0.1183 4.4662 -1.5654
H -0.9068 -1.8699 -2.5838
C -0.0923 0.5278 1.2177
N 1.4531 -3.3259 1.0296
C 0.2228 3.4269 -1.8299
C -0.3702 -0.4720 2.1390
C 1.6864 -3.7414 -0.2806
N 0.3302 -1.9225 -0.2645
C -1.8173 0.9980 3.3412
O 0.6591 1.7276 -3.1569
H -2.0246 2.9901 2.5426
C 0.9848 -2.8520 -1.0403
H 0.1468 -1.9747 -4.0172
O 0.9164 -2.8473 -2.3824
C 0.6440 -2.2582 0.9596
C -1.2327 -0.2532 3.2042
H 0.5248 -0.8307 -2.7037
H 1.7875 -3.7501 1.8743
C 0.1184 -1.8119 -2.9450
H -1.4328 -1.0450 3.9098
H 0.9452 1.6285 -4.0667
C -0.4825 2.8840 0.4044
O 0.2236 -1.7154 2.1209
C -0.7110 1.7666 1.3696
N 0.5876 3.1339 -3.0187
O -0.6766 4.0457 0.6948
H 2.3042 -4.5814 -0.5280
C -1.5689 2.0177 2.4366
H 0.5987 0.3309 0.4157
SMILES: COc1c[nH]c(Oc2cc(Cl)cc(C(=O)N/C=N\O)c2)n1